# Tautomers (computed, isolated molecules, 298.15 K, machine-learned potential, ±2 kJ/mol)

tautomer A                 tautomer B             ΔH (A to B) (kJ/mol)  ΔG (A to B) (kJ/mol)
COC(=O)C=C(O)CC(C)C        COC(=O)CC(=O)CC(C)C    12.0                  8.1
COC(O)=CC(O)=CC(C)C        COC(=O)CC(=O)CC(C)C    -124.0                -127.0
COC(=O)CC(O)=CC(C)C        COC(=O)CC(=O)CC(C)C    -33.8                 -35.1
C=CCCC(=O)OC(=C)O          C=CCCC(=O)OC(C)=O      -75.1                 -77.5
C=CCC=C(O)OC(C)=O          C=CCCC(=O)OC(C)=O      -68.9                 -67.5
C=CCC=C(O)OC(=C)O          C=CCCC(=O)OC(C)=O      -179.4                -180.1
CC(C)c1cc(C=O)[nH]c(=O)n1  CC(C)c1cc(C=O)nc(O)n1  -9.4                  -8.7
CC(C)=C1C=C(C=O)N=C(O)N1   CC(C)c1cc(C=O)nc(O)n1  -60.7                 -56.7
CC(C)=C1C=C(C=O)NC(=O)N1   CC(C)c1cc(C=O)nc(O)n1  2.7                   6.6
C=C(C)C1=CC(C=O)NC(O)=N1   CC(C)c1cc(C=O)nc(O)n1  -106.4                -105.9
C=C(O)N=C(O)C=CCO          CC(=O)NC(=O)C=CCO      -123.4                -128.4
C=C(O)NC(=O)C=CCO          CC(=O)NC(=O)C=CCO      -74.9                 -76.7
CC(O)=NC(=O)C=CCO          CC(=O)NC(=O)C=CCO      -29.8                 -30.9
CC(=O)N=C(O)C=CCO          CC(=O)NC(=O)C=CCO      -30.5                 -31.6